Proton affinities (calculated, isolated molecules, 298.15 K, machine-learned potential, ±1.9 kJ/mol)

CNC(=O)OCCN

| ion formed | atom | proton affinity (kJ/mol) |
| --- | --- | --- |
| CNC(=O)OCC[NH3+] | N | 968.1 |

CC(C)CC(C)(O)C#N

| ion formed | atom | proton affinity (kJ/mol) |
| --- | --- | --- |
| CC(C)CC(C)(O)C#[NH+] | N | 805.6 |
| CC(C)CC(C)([OH2+])C#N | O | 763.1 |

CN=NCS

| ion formed | atom | proton affinity (kJ/mol) |
| --- | --- | --- |
| CN=NC[SH2+] | S | 776.5 |

CSCC(C)(C)C(=O)O

| ion formed | atom | proton affinity (kJ/mol) |
| --- | --- | --- |
| C[SH+]CC(C)(C)C(=O)O | S | 870.0 |
| CSCC(C)(C)C(O)=[OH+] | O | 866.6 |

C=C(C)CCOO

| ion formed | atom | proton affinity (kJ/mol) |
| --- | --- | --- |
| C=C(C)CC[OH+]O | O | 790.5 |
| C=C(C)CCO[OH2+] | O | 777.5 |

C=CC(N)O

| ion formed | atom | proton affinity (kJ/mol) |
| --- | --- | --- |
| C=CC([NH3+])O | N | 898.0 |

C=CCC=NCC(C)C

| ion formed | atom | proton affinity (kJ/mol) |
| --- | --- | --- |
| C=CCC=[NH+]CC(C)C | N | 961.7 |